Calculated positions (Å), relaxed molecules. Atoms in the order of the SMILES, hydrogens last

atom x y z
C1 -1.911 -1.306 -0.902
C2 -0.664 -0.787 -1.599
N3 -0.038 0.306 -0.871
C4 0.729 0.052 0.212
O5 1.126 -1.053 0.530
C6 1.107 1.273 1.037
N7 2.263 1.025 1.756
Br8 -0.572 1.604 2.179
H9 -2.345 -2.131 -1.464
H10 -1.662 -1.660 0.097
H11 -2.660 -0.520 -0.813
H12 0.080 -1.576 -1.686
H13 -0.894 -0.428 -2.599
H14 -0.478 1.209 -0.912
H15 1.144 2.197 0.473
H16 2.485 1.716 2.452
H17 2.290 0.079 2.110

Bonds of each atom but hydrogen, with their lengths:
C1: C2 1.520, H9 1.088, H10 1.089, H11 1.089
C2: C1 1.520, N3 1.455, H12 1.088, H13 1.087
N3: C2 1.455, C4 1.351, H14 1.005
C4: N3 1.351, O5 1.216, C6 1.521
O5: C4 1.216
C6: C4 1.521, N7 1.384, Br8 2.057, H15 1.083
N7: C6 1.384, H16 1.006, H17 1.010
Br8: C6 2.057

Double bond: C4=O5

SMILES: CCNC(=O)[C@H](N)Br

atom x y z
C1 -1.136 2.221 1.166
C2 -0.641 1.123 1.201
C3 -0.050 -0.214 1.209
C4 -0.279 -0.939 -0.102
S5 -0.959 -2.407 -0.166
C6 0.207 -0.240 -1.336
S7 2.023 -0.303 -1.426
H8 -1.572 3.189 1.149
H9 1.028 -0.127 1.360
H10 -0.462 -0.808 2.022
H11 -0.223 -0.684 -2.227
H12 -0.036 0.821 -1.295
H13 2.099 -1.633 -1.558

Bonds of each atom but hydrogen, with their lengths:
C1: C2 1.205, H8 1.062
C2: C1 1.205, C3 1.462
C3: C2 1.462, C4 1.516, H9 1.092, H10 1.088
C4: C3 1.516, S5 1.619, C6 1.499
S5: C4 1.619
C6: C4 1.499, S7 1.819, H11 1.084, H12 1.089
S7: C6 1.819, H13 1.339

Double bond: C4=S5
Triple bond: C1#C2

SMILES: C#CCC(=S)CS